## Bond dissociation enthalpies of FCC(F)F (calculated, gas phase, 298.15 K, ±1.7 kJ/mol)

| bond | radicals formed | bond dissociation enthalpy (kJ/mol) |
| --- | --- | --- |
| C-F | fluorine atom, [F] + [CH2]C(F)F | 465.7 |
| C-C | [CH2]F + F[CH]F | 394.1 |
| C-F | F[CH]CF + fluorine atom, [F] | 498.0 |
| C-H | F[CH]C(F)F + hydrogen atom, [H] | 424.8 |
| C-H | FC[C](F)F + hydrogen atom, [H] | 425.9 |